Reaction energies, calculated (gas phase, 298.15 K, from a machine-learned potential, ±0.05 eV)

| reaction | ΔH (eV) | ΔG (eV) |
| --- | --- | --- |
| CC(=O)C1CC1(Nc1nncc2nnnc(C(F)(F)F)c12)P(C)C + chlorine, ClCl ⇌ CC(=O)C1CC1(Nc1nnc(Cl)c2nnnc(C(F)(F)F)c12)P(C)C + hydrogen chloride, Cl | -1.130 | -1.098 |
| CC(=O)C1CC1(Nc1nncc2nnnc(C(F)(F)F)c12)P(C)C + methanol, CO ⇌ COC(C)(O)C1CC1(Nc1nncc2nnnc(C(F)(F)F)c12)P(C)C | -0.294 | 0.302 |
| CC(=O)C1CC1(Nc1nncc2nnnc(C(F)(F)F)c12)P(C)C + chlorine, ClCl ⇌ CC(=O)C1(Cl)CC1(Nc1nncc2nnnc(C(F)(F)F)c12)P(C)C + hydrogen chloride, Cl | -1.081 | -1.033 |
| CC(=O)C1CC1(Nc1nncc2nnnc(C(F)(F)F)c12)P(C)C + hydrogen cyanide, C#N ⇌ CP(C)C1(Nc2nncc3nnnc(C(F)(F)F)c23)CC1C(C)(O)C#N | -0.362 | 0.158 |
| CC(=O)C1CC1(Nc1nncc2nnnc(C(F)(F)F)c12)P(C)C + nitric acid, O[N+](=O)[O-] ⇌ CC(=O)C1CC1(Nc1nnc([N+](=O)[O-])c2nnnc(C(F)(F)F)c12)P(C)C + water, O | -0.744 | -0.699 |
| CC(=O)C1CC1(Nc1nncc2nnnc(C(F)(F)F)c12)P(C)C + methane, C ⇌ CC(=O)C1CC1(Nc1nncc2nnnc(C)c12)P(C)C + fluoroform, FC(F)F | -0.155 | -0.265 |
| CC(=O)C1CC1(Nc1nncc2nnnc(C(F)(F)F)c12)P(C)C + methylamine, CN ⇌ CN=C(C)C1CC1(Nc1nncc2nnnc(C(F)(F)F)c12)P(C)C + water, O | 0.009 | 0.054 |
| CC(=O)C1CC1(Nc1nncc2nnnc(C(F)(F)F)c12)P(C)C + chlorine, ClCl ⇌ CC(=O)C1C(Cl)C1(Nc1nncc2nnnc(C(F)(F)F)c12)P(C)C + hydrogen chloride, Cl | -0.969 | -0.950 |